A relaxed molecule: calculated positions (Å); atoms in the order of the SMILES, hydrogens last

# C=C(C)/C=C/OCc1ccc(F)cc1

atom  x (Å)   y (Å)   z (Å)
C1    -2.828  -1.704  -0.586
C2    -1.586  -2.147  -0.340
C3    -1.146  -3.510  -0.791
C4    -0.635  -1.297  0.370
C5    0.622   -1.675  0.638
O6    1.575   -0.976  1.306
C7    1.200   0.292   1.821
C8    1.063   1.351   0.758
C9    1.905   1.351   -0.353
C10   1.804   2.343   -1.319
C11   0.855   3.335   -1.152
F12   0.752   4.297   -2.084
C13   0.003   3.367   -0.064
C14   0.115   2.361   0.890
H15   -3.548  -2.316  -1.111
H16   -3.143  -0.720  -0.268
H17   -0.309  -3.438  -1.487
H18   -0.818  -4.117  0.054
H19   -1.961  -4.028  -1.289
H20   -0.992  -0.318  0.662
H21   1.014   -2.634  0.334
H22   0.272   0.203   2.391
H23   2.002   0.550   2.511
H24   2.632   0.560   -0.466
H25   2.442   2.354   -2.190
H26   -0.731  4.155   0.021
H27   -0.554  2.362   1.742